Calculated binding of pairs of molecules (isolated molecules, best geometry found, against the relaxed molecules far apart, ±0.1 kcal/mol)

pair: interaction energy (kcal/mol) | closest contact
N#CC[C@@H](O)S with Oc1ccccc1 (phenol): -7.8 | H···O 1.95 Å
O=COCCl with F (hydrogen fluoride): -8.0 | O···H 1.73 Å
OCCCC=S with O (water): -7.3 | O···H 1.91 Å
c1ccoc1 (furan) with CC=O (acetaldehyde): -3.4 | C···H 2.79 Å
O=C(Br)CO with O=c1cc[nH]c(=O)[nH]1 (uracil): -9.5 | H···O 2.03 Å
C[C@@H](S)Cl with CS (methanethiol): -4.1 | H···H 2.58 Å